A distorted molecule: computed positions (bohr), displacements from the relaxed shape (bohr), forces (hartree/bohr, ±0.00018) and work on the way back, half of force times distance (hartree); atoms in the order of the SMILES, hydrogens last

O=C(O)CCOC(=O)Cc1ccncc1:

Positions:
O1 -3.414 -1.326 -3.952
C2 -1.462 -1.810 -3.722
O3 -0.871 -3.389 -1.573
C4 1.328 -1.432 -5.304
C5 3.282 -0.402 -3.378
O6 2.471 1.364 -1.970
C7 3.198 1.665 0.287
O8 5.528 0.708 1.207
C9 1.932 3.382 2.295
C10 -0.503 1.574 2.667
C11 -0.486 -0.395 4.721
C12 -2.314 -1.747 4.792
N13 -4.626 -1.694 3.441
C14 -4.747 0.237 1.911
C15 -2.586 1.961 1.587
H16 -2.386 -3.538 -0.766
H17 1.436 -2.604 -6.100
H18 0.419 0.310 -6.336
H19 3.854 -1.893 -2.225
H20 5.012 0.543 -4.513
H21 2.832 3.594 4.137
H22 1.252 4.894 1.168
H23 1.440 -0.579 5.689
H24 -2.589 -3.381 6.068
H25 -6.397 0.565 0.582
H26 -2.888 3.540 0.099

Displacements:
O1 -0.132 -0.104 0.245
C2 -0.288 0.080 -0.045
O3 -0.232 -0.013 0.111
C4 0.164 -0.237 -0.149
C5 -0.053 0.036 0.079
O6 0.096 -0.148 -0.137
C7 -0.270 -0.039 -0.166
O8 0.126 0.041 0.170
C9 0.113 0.131 0.095
C10 -0.014 -0.113 -0.115
C11 -0.113 -0.128 0.183
C12 0.134 0.099 -0.029
N13 -0.039 -0.084 -0.053
C14 -0.050 -0.067 0.062
C15 0.136 -0.021 0.156
H16 -0.180 0.121 0.020
H17 -0.290 0.220 0.187
H18 -0.221 -0.017 0.094
H19 -0.135 0.111 0.076
H20 0.092 0.248 0.033
H21 -0.069 -0.070 0.242
H22 -0.031 -0.110 -0.097
H23 0.116 0.013 0.058
H24 -0.196 0.012 -0.090
H25 0.034 0.091 -0.197
H26 0.017 0.094 0.080

Forces:
O1 -0.2740 0.0971 -0.0678
C2 0.3125 -0.1210 0.0731
O3 0.0677 0.0181 -0.0459
C4 -0.1555 0.6077 0.3872
C5 0.0831 -0.0734 -0.1296
O6 -0.1020 0.1083 0.0529
C7 0.1882 -0.0225 0.1333
O8 -0.1284 0.0355 -0.0626
C9 -0.0557 -0.0786 -0.0439
C10 0.1110 0.0032 0.1036
C11 0.2143 0.1558 -0.0513
C12 -0.2038 -0.1776 0.0433
N13 0.0144 0.0272 -0.0129
C14 0.0064 0.0154 -0.0219
C15 -0.1308 0.0361 -0.0958
H16 -0.0539 -0.0085 0.0334
H17 0.0723 -0.5314 -0.3604
H18 0.0333 -0.0322 0.0010
H19 0.0225 -0.0292 0.0127
H20 -0.0307 -0.0347 0.0194
H21 0.0097 0.0040 -0.0177
H22 -0.0048 0.0292 0.0069
H23 -0.0377 -0.0040 -0.0078
H24 0.0173 0.0119 -0.0008
H25 0.0174 -0.0089 0.0243
H26 0.0073 -0.0275 0.0273

Work:
O1 -0.0047
C2 0.0515
O3 0.0105
C4 0.1136
C5 0.0086
O6 0.0165
C7 0.0360
O8 0.0127
C9 0.0104
C10 0.0069
C11 0.0268
C12 0.0231
N13 0.0011
C14 0.0014
C15 0.0167
H16 -0.0047
H17 0.1026
H18 0.0034
H19 0.0027
H20 0.0054
H21 0.0026
H22 0.0019
H23 0.0024
H24 0.0016
H25 0.0025
H26 0.0001

Sum of the work: 0.4516 hartree. Energy above the relaxed shape: 0.3992 hartree